Bonds broken and formed, calculated (isolated molecules, 298.15 K, bond dissociation enthalpies in kJ/mol, from a machine-learned potential, ±2 kJ/mol)

CC(=O)OC=CC=CC=O + bromine, BrBr -> CC(=O)OBr + O=CC=CC=CBr: ΔH 101.5 kJ/mol
  broken: O-C in CC(=O)OC=CC=CC=O 425.5, Br-Br in bromine, BrBr 192.5
  formed: O-Br in CC(=O)OBr 177.8, C-Br in O=CC=CC=CBr 338.7